# Calculated electron affinities of radicals (isolated molecules, 298.15 K, ±0.7 kcal/mol)

radical	anion	electron affinity (kcal/mol)
[CH2]C(=O)NC1NCC2CCCC21	[CH2-]C(=O)NC1NCC2CCCC21	40.5
CC(=O)[N]C1NCC2CCCC21	CC(=O)[N-]C1NCC2CCCC21	65.6
CC(=O)NC1[N]CC2CCCC21	CC(=O)NC1[N-]CC2CCCC21	31.9
[CH2]C(=O)NC1c2scc(OC(F)(F)F)c2CCC1F	[CH2-]C(=O)NC1c2scc(OC(F)(F)F)c2CCC1F	46.5
CC(=O)[N]C1c2scc(OC(F)(F)F)c2CCC1F	CC(=O)[N-]C1c2scc(OC(F)(F)F)c2CCC1F	76.8
[CH2]C(=O)NC=CN(N)c1ccc(N(C)c2ccsn2)cn1	[CH2-]C(=O)NC=CN(N)c1ccc(N(C)c2ccsn2)cn1	47.1
CC(=O)[N]C=CN(N)c1ccc(N(C)c2ccsn2)cn1	CC(=O)[N-]C=CN(N)c1ccc(N(C)c2ccsn2)cn1	60.8
CC(=O)NC=CN([NH])c1ccc(N(C)c2ccsn2)cn1	CC(=O)NC=CN([NH-])c1ccc(N(C)c2ccsn2)cn1	40.7
[CH2]C(=O)NC=Cn1nnc2c1C(C(C)C)CCC2	[CH2-]C(=O)NC=Cn1nnc2c1C(C(C)C)CCC2	47.5
CC(=O)[N]C=Cn1nnc2c1C(C(C)C)CCC2	CC(=O)[N-]C=Cn1nnc2c1C(C(C)C)CCC2	62.3
[CH2]C(=O)NCC(=O)Nc1cc2c(cc1C(O)c1cnsn1)CCC2	[CH2-]C(=O)NCC(=O)Nc1cc2c(cc1C(O)c1cnsn1)CCC2	58.6
CC(=O)[N]CC(=O)Nc1cc2c(cc1C(O)c1cnsn1)CCC2	CC(=O)[N-]CC(=O)Nc1cc2c(cc1C(O)c1cnsn1)CCC2	80.0
CC(=O)N[CH]C(=O)Nc1cc2c(cc1C(O)c1cnsn1)CCC2	CC(=O)N[CH-]C(=O)Nc1cc2c(cc1C(O)c1cnsn1)CCC2	44.3
CC(=O)NCC(=O)[N]c1cc2c(cc1C(O)c1cnsn1)CCC2	CC(=O)NCC(=O)[N-]c1cc2c(cc1C(O)c1cnsn1)CCC2	81.4
CC(=O)NCC(=O)Nc1cc2c(cc1C([O])c1cnsn1)CCC2	CC(=O)NCC(=O)Nc1cc2c(cc1C([O-])c1cnsn1)CCC2	90.0
[CH2]C(=O)NCC(C)(C)c1nncnc1Cl	[CH2-]C(=O)NCC(C)(C)c1nncnc1Cl	39.1
CC(=O)[N]CC(C)(C)c1nncnc1Cl	CC(=O)[N-]CC(C)(C)c1nncnc1Cl	70.7